**Conformers of COC(=O)c1c(C(=O)Nc2cnco2)cc(N(C)C)nc1C(C)C, calculated (gas phase, atoms numbered as in the SMILES, hydrogens last, from a machine-learned potential, ±0.004 eV)**

conformer,shape,ΔE (eV)
1,C1-O2-C3-O4 2°; O2-C3-C5-C6 -116°; C5-C6-C7-O8 147°; C6-C7-N9-C10 -178°; C7-N9-C10-C11 0°; hydrogen bond N9-H···O4 1.87 Å,0.000
2,C1-O2-C3-O4 -4°; O2-C3-C5-C6 -58°; C5-C6-C7-O8 138°; C6-C7-N9-C10 178°; C7-N9-C10-C11 -1°,0.047
3,C1-O2-C3-O4 5°; O2-C3-C5-C6 57°; C5-C6-C7-O8 -139°; C6-C7-N9-C10 -177°; C7-N9-C10-C11 -1°,0.061
4,C1-O2-C3-O4 9°; O2-C3-C5-C6 46°; C5-C6-C7-O8 50°; C6-C7-N9-C10 180°; C7-N9-C10-C11 4°,0.086
5,C1-O2-C3-O4 -9°; O2-C3-C5-C6 -55°; C5-C6-C7-O8 -49°; C6-C7-N9-C10 -177°; C7-N9-C10-C11 -5°,0.168